Calculated acidities (gas phase, 298.15 K, from a machine-learned potential, ±0.5 kcal/mol)

O=P(O)(O)OC=CCCO

ion formed	atom	deprotonation enthalpy (kcal/mol)
O=P([O-])(O)OC=CCCO	O	325.1

O=P(O)(O)OC=CCl

ion formed	atom	deprotonation enthalpy (kcal/mol)
O=P([O-])(O)OC=CCl	O	318.0

O=P(O)(O)OC=CO

ion formed	atom	deprotonation enthalpy (kcal/mol)
O=P([O-])(O)OC=CO	O	318.1

O=P(O)(O)OC=C[SiH3]

ion formed	atom	deprotonation enthalpy (kcal/mol)
O=P([O-])(O)OC=C[SiH3]	O	318.6

O=P(O)(O)OC=Cc1ccc(F)cc1

ion formed	atom	deprotonation enthalpy (kcal/mol)
O=P([O-])(O)OC=Cc1ccc(F)cc1	O	317.2

O=P(O)(O)OC=Cc1cccs1

ion formed	atom	deprotonation enthalpy (kcal/mol)
O=P([O-])(O)OC=Cc1cccs1	O	318.5

O=P(O)(O)OC=Cc1ccncc1

ion formed	atom	deprotonation enthalpy (kcal/mol)
O=P([O-])(O)OC=Cc1ccncc1	O	314.7

O=[N+]([O-])c1ccc(C=COP(=O)(O)O)cc1

ion formed	atom	deprotonation enthalpy (kcal/mol)
O=[N+]([O-])c1ccc(C=COP(=O)([O-])O)cc1	O	311.5